## Conformers, calculated (gas phase, atoms numbered as in the SMILES, hydrogens last, ±0.4 kJ/mol)

### CC(C)(C)[C@H]1CCC[C@@H]2N[C@]21N

conformer	shape	ΔE (kJ/mol)
1	C1-C2-C5-C6 59°; N10-C11-N12-H31 110°	0.00
2	C1-C2-C5-C6 176°; N10-C11-N12-H31 97°	3.61
3	C1-C2-C5-C6 59°; N10-C11-N12-H31 -23°	4.67

### CC(C)(C)[C@H]1CCC[C@@H]2N[C@@]21N

conformer	shape	ΔE (kJ/mol)
1	C1-C2-C5-C6 -69°; N10-C11-N12-H31 49°	0.00
2	C1-C2-C5-C6 165°; N10-C11-N12-H31 159°	0.21
3	C1-C2-C5-C6 71°; N10-C11-N12-H31 -96°	1.63
4	C1-C2-C5-C6 47°; N10-C11-N12-H31 42°	8.05
5	C1-C2-C5-C6 -175°; N10-C11-N12-H31 -84°	14.92